Calculated positions (Å) and forces (eV/Å, ±0.009), one bond to hydrogen stretched or pressed. Atoms in the order of the SMILES, hydrogens last

| molecule | bond | relaxed length (Å) | length (Å) | force on H, away from its neighbour (eV/Å) | energy above the relaxed shape (eV) |
| --- | --- | --- | --- | --- | --- |
| CP(C)(=O)c1ccc(O)o1 | O9–H19 | 0.961 | 0.846 | 8.938 | 0.447 |

CP(C)(=O)c1ccc(O)o1

| atom | x (Å) | y (Å) | z (Å) | Fx (eV/Å) | Fy (eV/Å) | Fz (eV/Å) |
| --- | --- | --- | --- | --- | --- | --- |
| C1 | 1.007 | -0.423 | 2.102 | -0.006 | -0.007 | 0.004 |
| P2 | 1.128 | 0.655 | 0.669 | 0.026 | -0.024 | 0.004 |
| C3 | 2.330 | -0.147 | -0.400 | 0.012 | -0.022 | 0.000 |
| O4 | 1.406 | 2.070 | 0.971 | -0.005 | 0.015 | 0.003 |
| C5 | -0.432 | 0.473 | -0.176 | -0.019 | 0.002 | -0.010 |
| C6 | -1.345 | 1.403 | -0.553 | -0.015 | -0.002 | -0.012 |
| C7 | -2.421 | 0.713 | -1.198 | 0.064 | -0.044 | 0.029 |
| C8 | -2.068 | -0.595 | -1.159 | -0.135 | 0.218 | -0.055 |
| O9 | -2.696 | -1.685 | -1.614 | -4.760 | 7.146 | -1.701 |
| O10 | -0.880 | -0.788 | -0.554 | -0.019 | -0.044 | -0.009 |
| H11 | 0.266 | -0.011 | 2.784 | 0.002 | -0.006 | 0.000 |
| H12 | 0.712 | -1.430 | 1.807 | -0.001 | 0.012 | 0.004 |
| H13 | 1.973 | -0.459 | 2.604 | -0.002 | 0.003 | -0.002 |
| H14 | 3.293 | -0.184 | 0.109 | -0.020 | 0.005 | -0.008 |
| H15 | 2.012 | -1.158 | -0.652 | 0.002 | 0.009 | 0.002 |
| H16 | 2.431 | 0.439 | -1.312 | 0.002 | 0.006 | -0.002 |
| H17 | -1.244 | 2.461 | -0.382 | -0.001 | -0.001 | 0.002 |
| H18 | -3.317 | 1.118 | -1.627 | -0.018 | 0.004 | -0.008 |
| H19 | -2.219 | -2.362 | -1.440 | 4.895 | -7.271 | 1.760 |